Effects of one substituent, calculated (isolated molecules, 298.15 K, ±0.5 kcal/mol):

**Bond dissociation enthalpy**

{"substituent": "4-aminophenyl", "molecule": "CC(=O)NC(O)(O)Cc1ccc(N)cc1", "product": "CC(=O)N[C](O)O + [CH2]c1ccc(N)cc1", "bond_dissociation_enthalpy_kcal_per_mol": 75.6}
{"substituent": "methylthio", "molecule": "CSCC(O)(O)NC(C)=O", "product": "[CH2]SC + CC(=O)N[C](O)O", "bond_dissociation_enthalpy_kcal_per_mol": 80.8}
{"substituent": "trimethylsilyl", "molecule": "CC(=O)NC(O)(O)C[Si](C)(C)C", "product": "CC(=O)N[C](O)O + [CH2][Si](C)(C)C", "bond_dissociation_enthalpy_kcal_per_mol": 85.4}
{"substituent": "H", "molecule": "CC(=O)NC(C)(O)O", "product": "CC(=O)N[C](O)O + [CH3]", "bond_dissociation_enthalpy_kcal_per_mol": 87.6}
{"substituent": "propargyl", "molecule": "C#CCCC(O)(O)NC(C)=O", "product": "C#CC[CH2] + CC(=O)N[C](O)O", "bond_dissociation_enthalpy_kcal_per_mol": 89.4}
{"substituent": "2-oxopropyl", "molecule": "CC(=O)CCC(O)(O)NC(C)=O", "product": "[CH2]CC(C)=O + CC(=O)N[C](O)O", "bond_dissociation_enthalpy_kcal_per_mol": 91.2}

{"substituent": "H", "molecule": "c1cc(C2CC2)ncn1", "product": "[c]1cncnc1C1CC1 + [H]", "bond_dissociation_enthalpy_kcal_per_mol": 113.9}
{"substituent": "methoxycarbonyl", "molecule": "COC(=O)c1nccc(C2CC2)n1", "product": "COC(=O)c1nc[c]c(C2CC2)n1 + [H]", "bond_dissociation_enthalpy_kcal_per_mol": 114.4}
{"substituent": "benzyl", "molecule": "c1ccc(Cc2nccc(C3CC3)n2)cc1", "product": "[c]1cnc(Cc2ccccc2)nc1C1CC1 + [H]", "bond_dissociation_enthalpy_kcal_per_mol": 114.4}
{"substituent": "formyl", "molecule": "O=Cc1nccc(C2CC2)n1", "product": "O=Cc1nc[c]c(C2CC2)n1 + [H]", "bond_dissociation_enthalpy_kcal_per_mol": 114.4}
{"substituent": "carbamoyl", "molecule": "NC(=O)c1nccc(C2CC2)n1", "product": "NC(=O)c1nc[c]c(C2CC2)n1 + [H]", "bond_dissociation_enthalpy_kcal_per_mol": 114.5}
{"substituent": "4-fluorophenyl", "molecule": "Fc1ccc(-c2nccc(C3CC3)n2)cc1", "product": "Fc1ccc(-c2nc[c]c(C3CC3)n2)cc1 + [H]", "bond_dissociation_enthalpy_kcal_per_mol": 114.7}
{"substituent": "methylsulfonyl", "molecule": "CS(=O)(=O)c1nccc(C2CC2)n1", "product": "CS(=O)(=O)c1nc[c]c(C2CC2)n1 + [H]", "bond_dissociation_enthalpy_kcal_per_mol": 114.7}
{"substituent": "trifluoromethyl", "molecule": "FC(F)(F)c1nccc(C2CC2)n1", "product": "FC(F)(F)c1nc[c]c(C2CC2)n1 + [H]", "bond_dissociation_enthalpy_kcal_per_mol": 114.8}
{"substituent": "cyano", "molecule": "N#Cc1nccc(C2CC2)n1", "product": "N#Cc1nc[c]c(C2CC2)n1 + [H]", "bond_dissociation_enthalpy_kcal_per_mol": 114.8}
{"substituent": "amino", "molecule": "Nc1nccc(C2CC2)n1", "product": "Nc1nc[c]c(C2CC2)n1 + [H]", "bond_dissociation_enthalpy_kcal_per_mol": 115.6}
{"substituent": "acetamido", "molecule": "CC(=O)Nc1nccc(C2CC2)n1", "product": "CC(=O)Nc1nc[c]c(C2CC2)n1 + [H]", "bond_dissociation_enthalpy_kcal_per_mol": 115.7}

**Proton affinity**

{"substituent": "cyano", "molecule": "N#CCS(=O)(=O)NCBr", "product": "N#CCS(=O)(=[OH+])NCBr", "proton_affinity_kcal_per_mol": 177.1}
{"substituent": "nitro", "molecule": "O=[N+]([O-])CS(=O)(=O)NCBr", "product": "O=[N+]([O-])CS(=O)(=[OH+])NCBr", "proton_affinity_kcal_per_mol": 178.1}
{"substituent": "trifluoromethyl", "molecule": "O=S(=O)(CC(F)(F)F)NCBr", "product": "O=S(=[OH+])(CC(F)(F)F)NCBr", "proton_affinity_kcal_per_mol": 180.2}
{"substituent": "fluoro", "molecule": "O=S(=O)(CF)NCBr", "product": "O=S(=[OH+])(CF)NCBr", "proton_affinity_kcal_per_mol": 181.1}
{"substituent": "bromo", "molecule": "O=S(=O)(CBr)NCBr", "product": "O=S(=[OH+])(CBr)NCBr", "proton_affinity_kcal_per_mol": 181.9}
{"substituent": "chloro", "molecule": "O=S(=O)(CCl)NCBr", "product": "O=S(=[OH+])(CCl)NCBr", "proton_affinity_kcal_per_mol": 182.7}
{"substituent": "ethynyl", "molecule": "C#CCS(=O)(=O)NCBr", "product": "C#CCS(=O)(=[OH+])NCBr", "proton_affinity_kcal_per_mol": 185.4}
{"substituent": "hydroxy", "molecule": "O=S(=O)(CO)NCBr", "product": "O=S(=[OH+])(CO)NCBr", "proton_affinity_kcal_per_mol": 186.0}
{"substituent": "mercapto", "molecule": "O=S(=O)(CS)NCBr", "product": "O=S(=[OH+])(CS)NCBr", "proton_affinity_kcal_per_mol": 187.3}
{"substituent": "methylsulfonyl", "molecule": "CS(=O)(=O)CS(=O)(=O)NCBr", "product": "CS(=O)(=O)CS(=O)(=[OH+])NCBr", "proton_affinity_kcal_per_mol": 187.4}
{"substituent": "H", "molecule": "CS(=O)(=O)NCBr", "product": "CS(=O)(=[OH+])NCBr", "proton_affinity_kcal_per_mol": 188.2}
{"substituent": "formyl", "molecule": "O=CCS(=O)(=O)NCBr", "product": "O=CCS(=O)(=[OH+])NCBr", "proton_affinity_kcal_per_mol": 188.6}
{"substituent": "amino", "molecule": "NCS(=O)(=O)NCBr", "product": "NCS(=O)(=[OH+])NCBr", "proton_affinity_kcal_per_mol": 190.5}
{"substituent": "methyl", "molecule": "CCS(=O)(=O)NCBr", "product": "CCS(=O)(=[OH+])NCBr", "proton_affinity_kcal_per_mol": 190.5}
{"substituent": "carboxy", "molecule": "O=C(O)CS(=O)(=O)NCBr", "product": "O=C(O)CS(=O)(=[OH+])NCBr", "proton_affinity_kcal_per_mol": 190.5}
{"substituent": "methoxy", "molecule": "COCS(=O)(=O)NCBr", "product": "COCS(=O)(=[OH+])NCBr", "proton_affinity_kcal_per_mol": 191.1}
{"substituent": "vinyl", "molecule": "C=CCS(=O)(=O)NCBr", "product": "C=CCS(=O)(=[OH+])NCBr", "proton_affinity_kcal_per_mol": 191.3}
{"substituent": "ethyl", "molecule": "CCCS(=O)(=O)NCBr", "product": "CCCS(=O)(=[OH+])NCBr", "proton_affinity_kcal_per_mol": 191.6}
{"substituent": "tert-butyl", "molecule": "CC(C)(C)CS(=O)(=O)NCBr", "product": "CC(C)(C)CS(=O)(=[OH+])NCBr", "proton_affinity_kcal_per_mol": 191.7}
{"substituent": "methoxycarbonyl", "molecule": "COC(=O)CS(=O)(=O)NCBr", "product": "COC(=O)CS(=O)(=[OH+])NCBr", "proton_affinity_kcal_per_mol": 192.0}
{"substituent": "methylthio", "molecule": "CSCS(=O)(=O)NCBr", "product": "CSCS(=O)(=[OH+])NCBr", "proton_affinity_kcal_per_mol": 192.9}
{"substituent": "isopropyl", "molecule": "CC(C)CS(=O)(=O)NCBr", "product": "CC(C)CS(=O)(=[OH+])NCBr", "proton_affinity_kcal_per_mol": 193.0}
{"substituent": "benzyl", "molecule": "O=S(=O)(CCc1ccccc1)NCBr", "product": "O=S(=[OH+])(CCc1ccccc1)NCBr", "proton_affinity_kcal_per_mol": 193.0}
{"substituent": "cyclopropyl", "molecule": "O=S(=O)(CC1CC1)NCBr", "product": "O=S(=[OH+])(CC1CC1)NCBr", "proton_affinity_kcal_per_mol": 193.3}
{"substituent": "phenyl", "molecule": "O=S(=O)(Cc1ccccc1)NCBr", "product": "O=S(=[OH+])(Cc1ccccc1)NCBr", "proton_affinity_kcal_per_mol": 193.7}
{"substituent": "acetoxy", "molecule": "CC(=O)OCS(=O)(=O)NCBr", "product": "CC(=O)OCS(=O)(=[OH+])NCBr", "proton_affinity_kcal_per_mol": 195.2}
{"substituent": "hydroxymethyl", "molecule": "O=S(=O)(CCO)NCBr", "product": "O=S(=[OH+])(CCO)NCBr", "proton_affinity_kcal_per_mol": 196.8}